Calculated effects of one substituent (isolated molecules, 298.15 K, from a machine-learned potential, ±0.5 kcal/mol)

Bond dissociation enthalpy

substituent	molecule	product	bond dissociation enthalpy (kcal/mol)
cyano	N#Cc1cccc(C(=O)O)n1	N#Cc1c[c]cc(C(=O)O)n1 + [H]	113.6
acetoxy	CC(=O)Oc1cccc(C(=O)O)n1	CC(=O)Oc1c[c]cc(C(=O)O)n1 + [H]	113.3
dimethylamino	CN(C)c1cccc(C(=O)O)n1	CN(C)c1c[c]cc(C(=O)O)n1 + [H]	112.4
trifluoromethyl	O=C(O)c1cccc(C(F)(F)F)n1	O=C(O)c1c[c]cc(C(F)(F)F)n1 + [H]	113.5
hydroxy	O=C(O)c1cccc(O)n1	O=C(O)c1c[c]cc(O)n1 + [H]	113.2
mercapto	O=C(O)c1cccc(S)n1	O=C(O)c1c[c]cc(S)n1 + [H]	112.9
phenyl	O=C(O)c1cccc(-c2ccccc2)n1	O=C(O)c1c[c]cc(-c2ccccc2)n1 + [H]	112.7
hydroxymethyl	O=C(O)c1cccc(CO)n1	O=C(O)c1c[c]cc(CO)n1 + [H]	112.6

substituent	molecule	product	bond dissociation enthalpy (kcal/mol)
formyl	O=Cc1ccc2nc(Br)[nH]c2c1	O=Cc1ccc2c(c1)[N]C(Br)=N2 + [H]	99.7
methyl	Cc1ccc2nc(Br)[nH]c2c1	Cc1ccc2c(c1)[N]C(Br)=N2 + [H]	96.2
hydroxymethyl	OCc1ccc2nc(Br)[nH]c2c1	OCc1ccc2c(c1)[N]C(Br)=N2 + [H]	98.4
chloro	Clc1ccc2nc(Br)[nH]c2c1	Clc1ccc2c(c1)[N]C(Br)=N2 + [H]	97.3
methylsulfonyl	CS(=O)(=O)c1ccc2nc(Br)[nH]c2c1	CS(=O)(=O)c1ccc2c(c1)[N]C(Br)=N2 + [H]	101.0
dimethylamino	CN(C)c1ccc2nc(Br)[nH]c2c1	CN(C)c1ccc2c(c1)[N]C(Br)=N2 + [H]	87.1
trifluoromethyl	FC(F)(F)c1ccc2nc(Br)[nH]c2c1	FC(F)(F)c1ccc2c(c1)[N]C(Br)=N2 + [H]	100.0
acetyl	CC(=O)c1ccc2nc(Br)[nH]c2c1	CC(=O)c1ccc2c(c1)[N]C(Br)=N2 + [H]	99.2

Deprotonation enthalpy

substituent	molecule	product	deprotonation enthalpy (kcal/mol)
methoxy	CONC(N)=S	CO[N-]C(N)=S	340.2
hydroxy	NC(=S)NO	NC(=S)[N-]O	332.7
ethyl	CCNC(N)=S	CC[N-]C(N)=S	346.1
4-fluorophenyl	NC(=S)Nc1ccc(F)cc1	NC(=S)[N-]c1ccc(F)cc1	336.3
methoxycarbonyl	COC(=O)NC(N)=S	COC(=O)[N-]C(N)=S	339.8
2-hydroxyethyl	NC(=S)NCCO	NC(=S)[N-]CCO	339.3
methoxymethyl	COCNC(N)=S	COC[N-]C(N)=S	344.4
4-pyridyl	NC(=S)Nc1ccncc1	NC(=S)[N-]c1ccncc1	332.2